Conformers, calculated (gas phase, atoms numbered as in the SMILES, hydrogens last, from a machine-learned potential, ±0.4 kJ/mol)

CO/C(C[N+](=O)[O-])=N/CNC(C)=O

conformer: shape, energy above the lowest (kJ/mol)
1: C1-O2-C3-C4 179°; O2-C3-C4-N5 -92°; C3-C4-N5-O6 -46°; C3-N8-C9-N10 112°; N8-C9-N10-C11 -83°, 0.0
2: C1-O2-C3-C4 -179°; O2-C3-C4-N5 94°; C3-C4-N5-O6 38°; C3-N8-C9-N10 -113°; N8-C9-N10-C11 83°, 0.0
3: C1-O2-C3-C4 177°; O2-C3-C4-N5 -71°; C3-C4-N5-O6 -33°; C3-N8-C9-N10 -84°; N8-C9-N10-C11 103°, 0.6
4: C1-O2-C3-C4 176°; O2-C3-C4-N5 -71°; C3-C4-N5-O6 147°; C3-N8-C9-N10 -83°; N8-C9-N10-C11 104°, 2.3

CO/C(C[SiH3])=N/CC(=O)O

1: C1-O2-C3-C4 177°; O2-C3-C4-Si5 -86°; C3-N6-C7-C8 -179°; N6-C7-C8-O9 179°; C7-C8-O10-H21 0°; hydrogen bond O10-H···N6 1.90 Å, 0.0
2: C1-O2-C3-C4 178°; O2-C3-C4-Si5 -68°; C3-N6-C7-C8 -73°; N6-C7-C8-O9 24°; C7-C8-O10-H21 -177°, 6.0

CO/C(C[SiH3])=N\CC(C)(C)C

1: C1-O2-C3-C4 0°; O2-C3-C4-Si5 180°; C3-N6-C7-C8 -180°; N6-C7-C8-C9 180°, 0.0
2: C1-O2-C3-C4 -4°; O2-C3-C4-Si5 -180°; C3-N6-C7-C8 107°; N6-C7-C8-C9 177°, 3.2
3: C1-O2-C3-C4 -10°; O2-C3-C4-Si5 -86°; C3-N6-C7-C8 175°; N6-C7-C8-C9 180°, 9.0
4: C1-O2-C3-C4 -20°; O2-C3-C4-Si5 -81°; C3-N6-C7-C8 -118°; N6-C7-C8-C9 -178°, 12.1